A distorted molecule: calculated positions (Å) and forces (kJ/mol/Å, ±0.9); atoms in the order of the SMILES, hydrogens last

F[C@@H](Cc1ccc(Cl)cc1)C1CC1:

Energy above the relaxed shape: 865.7 kJ/mol

25
positions, forces
F 3.038 -1.227 -0.679 84.8 -136.5 -26.1
C 1.718 -0.977 -0.445 -75.8 103.4 239.4
C 1.762 0.371 0.153 -497.3 167.6 -155.5
C 0.321 0.851 0.664 387.9 -168.3 336.2
C 0.082 0.545 2.056 -134.3 38.7 -272.8
C -1.190 0.921 2.495 -102.3 -235.2 588.2
C -2.210 1.527 1.872 158.0 415.1 -815.8
Cl -3.674 2.154 2.301 -204.7 -7.9 200.7
C -1.911 2.173 0.439 1384.1 -1245.4 1226.4
C -0.455 1.679 -0.034 -528.0 257.3 -50.7
C 0.928 -0.959 -1.668 -483.3 -964.7 607.3
C -0.614 -1.345 -1.393 224.9 104.1 -808.7
C 0.386 -2.430 -2.098 108.8 549.3 2129.8
H 1.250 -1.530 0.462 92.3 -59.8 -192.2
H 2.490 0.473 0.826 239.0 7.3 308.2
H 2.006 1.051 -0.599 55.0 119.0 -144.0
H 0.818 -0.071 2.564 -46.1 28.6 39.0
H -1.639 0.621 3.616 178.1 53.7 -251.8
H -2.365 2.611 -0.142 -862.4 784.3 -951.0
H -0.067 1.984 -0.999 -41.4 17.4 -12.8
H 1.021 -0.316 -2.316 141.8 618.2 -631.4
H -1.490 -0.824 -2.055 253.8 -120.4 125.1
H -0.963 -1.482 -0.500 -129.1 -102.1 498.0
H 0.673 -3.214 -1.265 -40.5 138.9 -237.1
H 0.316 -2.576 -2.916 -163.2 -362.6 -1748.4